**Bond lengths and angles, calculated (gas phase, atoms numbered as in the SMILES, hydrogens last)**

FCC1C=C1:

bond	length (Å)
F1-C2	1.394
C2-C3	1.496
C3-C4	1.507
C4=C5	1.293
C5-C3	1.504

angle	value (degrees)
F1-C2-C3	110.1
C2-C3-C4	120.2
C2-C3-C5	120.4
C4-C3-C5	50.9
C3-C4-C5	64.4
C4-C5-C3	64.7

CC(=O)O[C@@H]1CC[C@@H](CF)CC1:

bond	length (Å)
C1-C2	1.500
C2=O3	1.204
C2-O4	1.346
O4-C5	1.442
C5-C6	1.517
C6-C7	1.526
C7-C8	1.526
C8-C9	1.510
C9-F10	1.390
C8-C11	1.527
C11-C12	1.526
C12-C5	1.515

angle	value (degrees)
C1-C2-O3	125.3
C1-C2-O4	110.7
O3-C2-O4	123.9
C2-O4-C5	116.2
O4-C5-C6	110.3
O4-C5-C12	106.7
C6-C5-C12	111.6
C5-C6-C7	110.3
C6-C7-C8	111.2
C7-C8-C9	111.7
C7-C8-C11	110.3
C9-C8-C11	109.9
C8-C9-F10	110.4
C8-C11-C12	111.3

C#CC[C@H](F)S(C)(=O)=O:

bond	length (Å)
C1#C2	1.204
C2-C3	1.459
C3-C4	1.516
C4-F5	1.373
C4-S6	1.806
S6-C7	1.762
S6=O8	1.431
S6=O9	1.433

angle	value (degrees)
C1-C2-C3	178.7
C2-C3-C4	111.0
C3-C4-F5	111.0
C3-C4-S6	109.0
F5-C4-S6	108.2
C4-S6-C7	102.9
C4-S6-O8	108.2
C4-S6-O9	105.7
C7-S6-O8	108.7
C7-S6-O9	109.3
O8-S6-O9	120.6

NC/C=C(\[SiH3])C1CC1:

bond	length (Å)
N1-C2	1.459
C2-C3	1.502
C3=C4	1.340
C4-Si5	1.885
C4-C6	1.493
C6-C7	1.508
C7-C8	1.505
C8-C6	1.500

angle	value (degrees)
N1-C2-C3	109.8
C2-C3-C4	124.0
C3-C4-Si5	123.9
C3-C4-C6	121.5
Si5-C4-C6	114.4
C4-C6-C7	119.3
C4-C6-C8	123.2
C7-C6-C8	60.0
C6-C7-C8	59.7
C7-C8-C6	60.2

CS(=O)(=O)Oc1ncccc1N:

bond	length (Å)
C1-S2	1.753
S2=O3	1.423
S2=O4	1.419
S2-O5	1.608
O5-C6	1.396
C6:N7	1.309
N7:C8	1.339
C8:C9	1.386
C9:C10	1.388
C10:C11	1.392
C11-N12	1.381
C11:C6	1.399

angle	value (degrees)
C1-S2-O3	109.6
C1-S2-O4	109.7
C1-S2-O5	102.2
O3-S2-O4	121.2
O3-S2-O5	108.1
O4-S2-O5	104.3
S2-O5-C6	117.7
O5-C6-N7	117.6
O5-C6-C11	116.3
N7-C6-C11	126.1
C6-N7-C8	117.5
N7-C8-C9	122.1
C8-C9-C10	119.3
C9-C10-C11	119.5

CC(=O)O[C@H](Br)CN(C)C:

bond	length (Å)
C1-C2	1.496
C2=O3	1.201
C2-O4	1.360
O4-C5	1.406
C5-Br6	1.945
C5-C7	1.514
C7-N8	1.451
N8-C9	1.455
N8-C10	1.453

angle	value (degrees)
C1-C2-O3	126.2
C1-C2-O4	109.9
O3-C2-O4	123.9
C2-O4-C5	116.4
O4-C5-Br6	108.0
O4-C5-C7	109.8
Br6-C5-C7	109.2
C5-C7-N8	110.8
C7-N8-C9	111.6
C7-N8-C10	110.2
C9-N8-C10	110.1